# Deprotonation enthalpy by substituent, computed (isolated molecules, 298.15 K, ±0.02 eV)

substituent	molecule	product	deprotonation enthalpy (eV)
carbamoyl	CC(=O)N1CC(C(N)=O)CC1=O	CC(=O)N1CC(C(N)=O)[CH-]C1=O	15.121
carboxy	CC(=O)N1CC(C(=O)O)CC1=O	CC(=O)N1CC(C(=O)O)[CH-]C1=O	14.953
methylthio	CSC1CC(=O)N(C(C)=O)C1	CSC1[CH-]C(=O)N(C(C)=O)C1	15.163
methoxycarbonyl	COC(=O)C1CC(=O)N(C(C)=O)C1	COC(=O)C1[CH-]C(=O)N(C(C)=O)C1	15.359
vinyl	C=CC1CC(=O)N(C(C)=O)C1	C=CC1[CH-]C(=O)N(C(C)=O)C1	15.472
tert-butyl	CC(=O)N1CC(C(C)(C)C)CC1=O	CC(=O)N1CC(C(C)(C)C)[CH-]C1=O	15.470
methyl	CC(=O)N1CC(C)CC1=O	CC(=O)N1CC(C)[CH-]C1=O	15.592
ethyl	CCC1CC(=O)N(C(C)=O)C1	CCC1[CH-]C(=O)N(C(C)=O)C1	15.569
cyclopropyl	CC(=O)N1CC(C2CC2)CC1=O	CC(=O)N1CC(C2CC2)[CH-]C1=O	15.543
acetoxy	CC(=O)OC1CC(=O)N(C(C)=O)C1	CC(=O)OC1[CH-]C(=O)N(C(C)=O)C1	15.097
ethynyl	C#CC1CC(=O)N(C(C)=O)C1	C#CC1[CH-]C(=O)N(C(C)=O)C1	15.413
fluoro	CC(=O)N1CC(F)CC1=O	CC(=O)N1CC(F)[CH-]C1=O	15.058